Electron affinities of radicals (calculated, gas phase, 298.15 K, machine-learned potential, ±2 kJ/mol)

| radical | anion | electron affinity (kJ/mol) |
| --- | --- | --- |
| O=C(O)c1cnccc1[S] | O=C(O)c1cnccc1[S-] | 353 |
| [O]C(=O)c1cnccc1[N+](=O)[O-] | O=C([O-])c1cnccc1[N+](=O)[O-] | 414 |